Bond lengths and angles, calculated (isolated molecules, atoms numbered as in the SMILES, hydrogens last):

ClCc1ccnc(Br)n1:

bond: length (Å)
- Cl1-C2: 1.774
- C2-C3: 1.502
- C3:C4: 1.385
- C4:C5: 1.388
- C5:N6: 1.335
- N6:C7: 1.325
- C7-Br8: 1.885
- C7:N9: 1.321
- N9:C3: 1.339

angle: value (degrees)
- Cl1-C2-C3: 114.0
- C2-C3-C4: 125.3
- C2-C3-N9: 113.0
- C4-C3-N9: 121.7
- C3-C4-C5: 116.4
- C4-C5-N6: 122.9
- C5-N6-C7: 114.8
- N6-C7-Br8: 115.9
- N6-C7-N9: 128.3
- Br8-C7-N9: 115.8
- C7-N9-C3: 115.9

FC(F)(F)Oc1ccncn1:

bond: length (Å)
- F1-C2: 1.322
- C2-F3: 1.322
- C2-F4: 1.322
- C2-O5: 1.367
- O5-C6: 1.368
- C6:C7: 1.391
- C7:C8: 1.380
- C8:N9: 1.341
- N9:C10: 1.324
- C10:N11: 1.340
- N11:C6: 1.312

angle: value (degrees)
- F1-C2-F3: 108.5
- F1-C2-F4: 108.5
- F1-C2-O5: 106.0
- F3-C2-F4: 108.9
- F3-C2-O5: 112.4
- F4-C2-O5: 112.4
- C2-O5-C6: 120.0
- O5-C6-C7: 115.8
- O5-C6-N11: 120.3
- C7-C6-N11: 123.9
- C6-C7-C8: 115.2
- C7-C8-N9: 122.9
- C8-N9-C10: 115.5
- N9-C10-N11: 127.1

FC(F)(F)Oc1nccc(-c2ccc(Cl)cc2)n1:

bond: length (Å)
- F1-C2: 1.327
- C2-F3: 1.321
- C2-F4: 1.325
- C2-O5: 1.361
- O5-C6: 1.369
- C6:N7: 1.323
- N7:C8: 1.333
- C8:C9: 1.386
- C9:C10: 1.393
- C10-C11: 1.476
- C11:C12: 1.396
- C12:C13: 1.387
- C13:C14: 1.389
- C14-Cl15: 1.727
- C14:C16: 1.389
- C16:C17: 1.387
- C10:N18: 1.342
- N18:C6: 1.314
- C17:C11: 1.397

angle: value (degrees)
- F1-C2-F3: 108.2
- F1-C2-F4: 108.5
- F1-C2-O5: 112.7
- F3-C2-F4: 108.3
- F3-C2-O5: 106.2
- F4-C2-O5: 112.8
- C2-O5-C6: 120.1
- O5-C6-N7: 112.1
- O5-C6-N18: 118.7
- N7-C6-N18: 129.2
- C6-N7-C8: 113.9
- N7-C8-C9: 123.1
- C8-C9-C10: 117.2
- C9-C10-C11: 123.4

FC(F)(F)Oc1nccc([C@H]2CO2)n1:

bond: length (Å)
- F1-C2: 1.324
- C2-F3: 1.324
- C2-F4: 1.322
- C2-O5: 1.363
- O5-C6: 1.368
- C6:N7: 1.317
- N7:C8: 1.338
- C8:C9: 1.381
- C9:C10: 1.392
- C10-C11: 1.482
- C11-C12: 1.467
- C12-O13: 1.426
- C10:N14: 1.333
- N14:C6: 1.324
- O13-C11: 1.424

angle: value (degrees)
- F1-C2-F3: 108.7
- F1-C2-F4: 108.3
- F1-C2-O5: 112.7
- F3-C2-F4: 108.3
- F3-C2-O5: 112.6
- F4-C2-O5: 106.0
- C2-O5-C6: 120.2
- O5-C6-N7: 119.2
- O5-C6-N14: 111.9
- N7-C6-N14: 128.9
- C6-N7-C8: 114.8
- N7-C8-C9: 122.6
- C8-C9-C10: 116.3
- C9-C10-C11: 122.0